Effects of one substituent, calculated (gas phase, 298.15 K, from a machine-learned potential, ±0.4 kcal/mol)

**Bond dissociation enthalpy**

substituent: molecule, product, bond dissociation enthalpy (kcal/mol)
aminomethyl: NCC(C=O)CS, NC[CH]C=O + [CH2]S, 74.9
4-nitrophenyl: O=CC(CS)c1ccc([N+](=O)[O-])cc1, O=C[CH]c1ccc([N+](=O)[O-])cc1 + [CH2]S, 66.3
H: O=CCCS, [CH2]C=O + [CH2]S, 77.2
propynyl: CC#CC(C=O)CS, CC#C[CH]C=O + [CH2]S, 65.2
isopropyl: CC(C)C(C=O)CS, CC(C)[CH]C=O + [CH2]S, 73.2
dimethylamino: CN(C)C(C=O)CS, CN(C)[CH]C=O + [CH2]S, 59.0
2-thienyl: O=CC(CS)c1cccs1, O=C[CH]c1cccs1 + [CH2]S, 62.6

**Deprotonation enthalpy**

substituent: molecule, product, deprotonation enthalpy (kcal/mol)
carboxymethyl: O=C(O)CNC(=O)Nc1ccco1, O=C(O)CNC(=O)[N-]c1ccco1, 326.8
H: NC(=O)Nc1ccco1, NC(=O)[N-]c1ccco1, 343.5
hydroxy: O=C(NO)Nc1ccco1, O=C([N-]c1ccco1)NO, 335.5
mercapto: O=C(NS)Nc1ccco1, O=C([N-]c1ccco1)NS, 339.7
propargyl: C#CCNC(=O)Nc1ccco1, C#CCNC(=O)[N-]c1ccco1, 340.7
phenyl: O=C(Nc1ccccc1)Nc1ccco1, O=C([N-]c1ccco1)Nc1ccccc1, 335.9
methylsulfonyl: CS(=O)(=O)NC(=O)Nc1ccco1, CS(=O)(=O)NC(=O)[N-]c1ccco1, 330.4

**Proton affinity**

substituent: molecule, product, proton affinity (kcal/mol)
bromo: Nc1cc(Br)on1, Nc1cc(Br)o[nH+]1, 210.5
hydroxy: Nc1cc(O)on1, Nc1cc(O)o[nH+]1, 215.5
acetamido: CC(=O)Nc1cc(N)no1, CC(=O)Nc1cc(N)[nH+]o1, 220.2
mercapto: Nc1cc(S)on1, Nc1cc(S)o[nH+]1, 214.8
methyl: Cc1cc(N)no1, Cc1cc(N)[nH+]o1, 218.1
H: Nc1ccon1, Nc1cco[nH+]1, 212.8
methylthio: CSc1cc(N)no1, CSc1cc(N)[nH+]o1, 218.7
hydroxymethyl: Nc1cc(CO)on1, Nc1cc(CO)o[nH+]1, 217.2